**Reaction thermochemistry (calculated, gas phase, 298.15 K, ±0.7 kcal/mol)**

| reaction | reaction enthalpy (kcal/mol) | Gibbs energy of reaction (kcal/mol) |
| --- | --- | --- |
| CC(C)(C)CC=C[N+](=O)[O-] + hydrogen chloride (Cl) → CC(C)(C)CCC(Cl)[N+](=O)[O-] | -10.3 | 0.6 |
| CC(C)(C)CC=C[N+](=O)[O-] + chlorine (ClCl) → CC(C)(CCl)CC=C[N+](=O)[O-] + hydrogen chloride (Cl) | -28.9 | -27.9 |